Vibrations of CC(=O)N/C(=C/c1ccc[nH]1)C[Si](C)(C)c1cnnnc1C(F)F, C15H19F2N5OSi, computed (isolated molecules, harmonic):

Frequencies (harmonic, cm-1): 29, 41, 44, 53, 58, 66, 70, 80, 82, 101, 112, 120, 130, 149, 152, 166, 181, 186, 197, 229, 248, 251, 299, 307, 316, 326, 334, 400, 411, 425, 437, 482, 500, 534, 548, 578, 597, 618, 627, 640, 667, 671, 700, 705, 706, 722, 734, 740, 773, 800, 811, 821, 831, 850, 868, 874, 879, 892, 900, 912, 962, 969, 984, 991, 1029, 1053, 1054, 1057, 1089, 1117, 1124, 1131, 1139, 1178, 1182, 1208, 1258, 1266, 1272, 1289, 1293, 1296, 1301, 1375, 1376, 1389, 1406, 1443, 1446, 1456, 1459, 1460, 1467, 1468, 1476, 1483, 1496, 1500, 1532, 1540, 1578, 1607, 1707, 1750, 3028, 3033, 3036, 3054, 3103, 3110, 3130, 3133, 3142, 3144, 3156, 3160, 3176, 3200, 3246, 3259, 3278, 3630, 3651
Zero-point energy: 9.008 eV
Entropy at 298.15 K (vibrations below 60 cm^-1 counted as 60): 711.6 J/(mol K)
Rotational constants (GHz): 0.322, 0.208, 0.177